# Computed bond strengths (isolated molecules, 298.15 K, ±0.7 kcal/mol)

## c1ccc2c(CCC3CCCCSCC3)cnnc2c1

bond: radicals formed | bond dissociation enthalpy (kcal/mol)
C-C: [CH2]c1cnnc2ccccc12 + [CH2]C1CCCCSCC1 | 75.8
C-C: [CH2]Cc1cnnc2ccccc12 + [CH]1CCCCSCC1 | 82.1
C-H: [CH](CC1CCCCSCC1)c1cnnc2ccccc12 + hydrogen atom ([H]) | 85.9
C-H: [CH]1CC(CCc2cnnc3ccccc23)CCCCS1 + hydrogen atom ([H]) | 88.5
C-H: [CH]1CCCC(CCc2cnnc3ccccc23)CCS1 + hydrogen atom ([H]) | 89.7
C-H: c1ccc2c(CC[C]3CCCCSCC3)cnnc2c1 + hydrogen atom ([H]) | 91.6
C-H: [CH]1CSCCCCC1CCc1cnnc2ccccc12 + hydrogen atom ([H]) | 92.9
C-H: [CH]1CCC(CCc2cnnc3ccccc23)CCSC1 + hydrogen atom ([H]) | 94.1
C-H: [CH]1CCCSCCC1CCc1cnnc2ccccc12 + hydrogen atom ([H]) | 94.1
C-H: [CH]1CCSCCC(CCc2cnnc3ccccc23)C1 + hydrogen atom ([H]) | 95.2
C-H: [CH](Cc1cnnc2ccccc12)C1CCCCSCC1 + hydrogen atom ([H]) | 97.6
C-C: [c]1cnnc2ccccc12 + [CH2]CC1CCCCSCC1 | 101.8
C-H: [c]1nnc2ccccc2c1CCC1CCCCSCC1 + hydrogen atom ([H]) | 109.4
C-H: [c]1cccc2nncc(CCC3CCCCSCC3)c12 + hydrogen atom ([H]) | 111.2
C-H: [c]1ccc2nncc(CCC3CCCCSCC3)c2c1 + hydrogen atom ([H]) | 112.0
C-H: [c]1ccc2c(CCC3CCCCSCC3)cnnc2c1 + hydrogen atom ([H]) | 112.6
C-H: [c]1cccc2c(CCC3CCCCSCC3)cnnc12 + hydrogen atom ([H]) | 113.8

## c1ccc2c(CNC3CCCC3)cccc2c1

C-N: [CH2]c1cccc2ccccc12 + [NH]C1CCCC1 | 69.7
C-H: [CH](NC1CCCC1)c1cccc2ccccc12 + hydrogen atom ([H]) | 79.0
C-N: [NH]Cc1cccc2ccccc12 + [CH]1CCCC1 | 80.7
C-H: c1ccc2c(CN[C]3CCCC3)cccc2c1 + hydrogen atom ([H]) | 89.6
N-H: c1ccc2c(C[N]C3CCCC3)cccc2c1 + hydrogen atom ([H]) | 94.0
C-C: [c]1cccc2ccccc12 + [CH2]NC1CCCC1 | 94.8
C-H: [CH]1CCC(NCc2cccc3ccccc23)C1 + hydrogen atom ([H]) | 95.9
C-H: [CH]1CCCC1NCc1cccc2ccccc12 + hydrogen atom ([H]) | 96.6
C-H: [c]1cccc2cccc(CNC3CCCC3)c12 + hydrogen atom ([H]) | 110.8
C-H: [c]1ccc2c(CNC3CCCC3)cccc2c1 + hydrogen atom ([H]) | 111.7
C-H: [c]1ccc(CNC2CCCC2)c2ccccc12 + hydrogen atom ([H]) | 112.1
C-H: [c]1ccc2cccc(CNC3CCCC3)c2c1 + hydrogen atom ([H]) | 112.2
C-H: [c]1ccc2ccccc2c1CNC1CCCC1 + hydrogen atom ([H]) | 112.2
C-H: [c]1cc(CNC2CCCC2)c2ccccc2c1 + hydrogen atom ([H]) | 112.3
C-H: [c]1cccc2c(CNC3CCCC3)cccc12 + hydrogen atom ([H]) | 112.6

## c1ccc2c(CSC3CCC4CCCCCNC43)cccc2c1

C-S: [CH2]c1cccc2ccccc12 + [S]C1CCC2CCCCCNC12 | 63.3
C-S: [S]Cc1cccc2ccccc12 + [CH]1CCC2CCCCCNC12 | 77.1
C-H: [CH](SC1CCC2CCCCCNC21)c1cccc2ccccc12 + hydrogen atom ([H]) | 86.1
C-H: [CH]1CCCCC2CCC(SCc3cccc4ccccc34)C2N1 + hydrogen atom ([H]) | 90.2
C-H: c1ccc2c(CSC3CCC4CCCCCN[C]43)cccc2c1 + hydrogen atom ([H]) | 91.7
C-H: c1ccc2c(CS[C]3CCC4CCCCCNC34)cccc2c1 + hydrogen atom ([H]) | 92.2
N-H: c1ccc2c(CSC3CCC4CCCCC[N]C43)cccc2c1 + hydrogen atom ([H]) | 93.0
C-H: c1ccc2c(CSC3CC[C]4CCCCCNC43)cccc2c1 + hydrogen atom ([H]) | 95.5
C-H: [CH]1CCCCNC2C1CCC2SCc1cccc2ccccc12 + hydrogen atom ([H]) | 95.8
C-H: [CH]1CCCNC2C(C1)CCC2SCc1cccc2ccccc12 + hydrogen atom ([H]) | 95.9
C-H: [CH]1CC2CCCCCNC2C1SCc1cccc2ccccc12 + hydrogen atom ([H]) | 96.9
C-H: [CH]1CCNC2C(CC1)CCC2SCc1cccc2ccccc12 + hydrogen atom ([H]) | 97.1
C-H: [CH]1CC(SCc2cccc3ccccc23)C2NCCCCCC12 + hydrogen atom ([H]) | 97.5
C-H: [CH]1CCCC2CCC(SCc3cccc4ccccc34)C2NC1 + hydrogen atom ([H]) | 98.4
C-C: [c]1cccc2ccccc12 + [CH2]SC1CCC2CCCCCNC21 | 98.9
C-H: [c]1cccc2cccc(CSC3CCC4CCCCCNC43)c12 + hydrogen atom ([H]) | 112.2
C-H: [c]1cccc2c(CSC3CCC4CCCCCNC43)cccc12 + hydrogen atom ([H]) | 112.9
C-H: [c]1ccc2ccccc2c1CSC1CCC2CCCCCNC21 + hydrogen atom ([H]) | 112.9
C-H: [c]1ccc2cccc(CSC3CCC4CCCCCNC43)c2c1 + hydrogen atom ([H]) | 112.9
C-H: [c]1cc(CSC2CCC3CCCCCNC32)c2ccccc2c1 + hydrogen atom ([H]) | 113.0
C-H: [c]1ccc2c(CSC3CCC4CCCCCNC43)cccc2c1 + hydrogen atom ([H]) | 113.0
C-H: [c]1ccc(CSC2CCC3CCCCCNC32)c2ccccc12 + hydrogen atom ([H]) | 113.5